A relaxed molecule: calculated positions (Å); atoms in the order of the SMILES, hydrogens last

OCCc1cccnc1[SiH3]

atom x y z
O1 -2.74 0.01 0.85
C2 -2.18 -0.79 -0.18
C3 -1.19 -0.01 -1.04
C4 -0.01 0.47 -0.24
C5 -0.06 1.71 0.40
C6 1.01 2.13 1.17
C7 2.11 1.29 1.27
N8 2.19 0.10 0.67
C9 1.14 -0.31 -0.07
Si10 1.45 -1.98 -0.88
H11 -2.05 0.21 1.48
H12 -3.02 -1.12 -0.79
H13 -1.70 -1.68 0.23
H14 -0.87 -0.65 -1.87
H15 -1.71 0.85 -1.48
H16 -0.93 2.34 0.28
H17 1.01 3.09 1.67
H18 2.98 1.58 1.86
H19 2.43 -2.71 -0.07
H20 1.97 -1.77 -2.25
H21 0.20 -2.77 -0.99

Aromatic bonds: C4:C5, C4:C9, C5:C6, C6:C7, C7:N8, N8:C9

Angles: O1–C2–C3 112°, C2–C3–C4 112°, C3–C4–C5 120°, C3–C4–C9 122°, C5–C4–C9 118°, C4–C5–C6 120°, C5–C6–C7 118°, C6–C7–N8 124°, C7–N8–C9 118°, C4–C9–N8 122°, C4–C9–Si10 125°, N8–C9–Si10 112°